**Tautomers (calculated, gas phase, 298.15 K, from a machine-learned potential, ±0.5 kcal/mol)**

tautomer A: tautomer B; ΔH (A to B) (kcal/mol); ΔG (A to B) (kcal/mol); B at equilibrium (%)
- COC(=O)C1C=CC=NC1=S: COC(=O)c1cccnc1S; -32.3; -31.6; >99
- COC(=O)c1ccc[nH]c1=S: COC(=O)c1cccnc1S; -5.8; -5.5; >99